# Conformers, calculated (gas phase, atoms numbered as in the SMILES, hydrogens last, ±0.004 eV)

## C#CCSCOC

conformer	shape	relative energy (eV)
1	C2-C3-S4-C5 -65°; C3-S4-C5-O6 -66°; S4-C5-O6-C7 -72°	0.000
2	C2-C3-S4-C5 178°; C3-S4-C5-O6 -66°; S4-C5-O6-C7 -71°	0.053
3	C2-C3-S4-C5 -87°; C3-S4-C5-O6 58°; S4-C5-O6-C7 67°	0.068
4	C2-C3-S4-C5 60°; C3-S4-C5-O6 65°; S4-C5-O6-C7 -175°	0.079
5	C2-C3-S4-C5 -178°; C3-S4-C5-O6 -67°; S4-C5-O6-C7 178°	0.148

## C#CCSCOC(F)(F)F

conformer	shape	relative energy (eV)
1	C2-C3-S4-C5 -59°; C3-S4-C5-O6 -69°; S4-C5-O6-C7 169°; C5-O6-C7-F8 177°	0.000
2	C2-C3-S4-C5 -179°; C3-S4-C5-O6 -68°; S4-C5-O6-C7 177°; C5-O6-C7-F8 180°	0.075
3	C2-C3-S4-C5 -68°; C3-S4-C5-O6 83°; S4-C5-O6-C7 -168°; C5-O6-C7-F8 63°	0.101
4	C2-C3-S4-C5 60°; C3-S4-C5-O6 177°; S4-C5-O6-C7 171°; C5-O6-C7-F8 -61°	0.189
5	C2-C3-S4-C5 180°; C3-S4-C5-O6 180°; S4-C5-O6-C7 180°; C5-O6-C7-F8 180°	0.259

## C#CCSCOc1ccccc1

conformer	shape	relative energy (eV)
1	C2-C3-S4-C5 61°; C3-S4-C5-O6 64°; S4-C5-O6-C7 76°; C5-O6-C7-C8 1°	0.000
2	C2-C3-S4-C5 -59°; C3-S4-C5-O6 -66°; S4-C5-O6-C7 177°; C5-O6-C7-C8 4°	0.042
3	C2-C3-S4-C5 180°; C3-S4-C5-O6 66°; S4-C5-O6-C7 77°; C5-O6-C7-C8 -2°	0.067
4	C2-C3-S4-C5 -82°; C3-S4-C5-O6 58°; S4-C5-O6-C7 71°; C5-O6-C7-C8 -174°	0.077
5	C2-C3-S4-C5 178°; C3-S4-C5-O6 67°; S4-C5-O6-C7 -176°; C5-O6-C7-C8 -5°	0.111

## C#CCSCS

conformer	shape	relative energy (eV)
1	C2-C3-S4-C5 -60°; C3-S4-C5-S6 -62°; S4-C5-S6-H12 -59°	0.000
2	C2-C3-S4-C5 -53°; C3-S4-C5-S6 -58°; S4-C5-S6-H12 85°	0.025
3	C2-C3-S4-C5 -61°; C3-S4-C5-S6 -69°; S4-C5-S6-H12 151°	0.055
4	C2-C3-S4-C5 -180°; C3-S4-C5-S6 63°; S4-C5-S6-H12 59°	0.076
5	C2-C3-S4-C5 -60°; C3-S4-C5-S6 -177°; S4-C5-S6-H12 65°	0.084